## Conformers of O=C[C@H](CCF)c1ccc(Cl)cc1 (computed, isolated molecules, atoms numbered as in the SMILES, hydrogens last, ±0.1 kcal/mol)

| conformer | shape | energy above the lowest (kcal/mol) |
| --- | --- | --- |
| 1 | O1-C2-C3-C4 6°; C2-C3-C4-C5 177°; C3-C4-C5-F6 -58°; C2-C3-C7-C8 55° | 0.00 |
| 2 | O1-C2-C3-C4 4°; C2-C3-C4-C5 177°; C3-C4-C5-F6 -178°; C2-C3-C7-C8 -118° | 1.73 |
| 3 | O1-C2-C3-C4 8°; C2-C3-C4-C5 71°; C3-C4-C5-F6 176°; C2-C3-C7-C8 -120° | 1.97 |
| 4 | O1-C2-C3-C4 144°; C2-C3-C4-C5 -72°; C3-C4-C5-F6 57°; C2-C3-C7-C8 -140° | 2.61 |
| 5 | O1-C2-C3-C4 -33°; C2-C3-C4-C5 -81°; C3-C4-C5-F6 56°; C2-C3-C7-C8 43° | 2.67 |